Effects of one substituent (calculated, gas phase, 298.15 K, ±2 kJ/mol)

Bond dissociation enthalpy

| substituent | molecule | product | bond dissociation enthalpy (kJ/mol) |
| --- | --- | --- | --- |
| cyclobutyl | OCC(CO)CC1CCC1 | O[CH]C(CO)CC1CCC1 + [H] | 391.0 |
| 4-methoxyphenyl | COc1ccc(CC(CO)CO)cc1 | COc1ccc(CC([CH]O)CO)cc1 + [H] | 393.2 |
| chloromethyl | OCC(CO)CCCl | O[CH]C(CO)CCCl + [H] | 393.7 |
| ethynyl | C#CCC(CO)CO | C#CCC([CH]O)CO + [H] | 394.2 |
| benzyl | OCC(CO)CCc1ccccc1 | O[CH]C(CO)CCc1ccccc1 + [H] | 395.2 |

| substituent | molecule | product | bond dissociation enthalpy (kJ/mol) |
| --- | --- | --- | --- |
| methyl | Cc1ncc(Cl)cn1 | Cc1n[c]c(Cl)cn1 + [H] | 449.2 |
| acetyl | CC(=O)c1ncc(Cl)cn1 | CC(=O)c1n[c]c(Cl)cn1 + [H] | 449.8 |
| methoxycarbonyl | COC(=O)c1ncc(Cl)cn1 | COC(=O)c1n[c]c(Cl)cn1 + [H] | 451.3 |
| hydroxymethyl | OCc1ncc(Cl)cn1 | OCc1n[c]c(Cl)cn1 + [H] | 452.3 |
| fluoro | Fc1ncc(Cl)cn1 | Fc1n[c]c(Cl)cn1 + [H] | 457.6 |

Proton affinity

| substituent | molecule | product | proton affinity (kJ/mol) |
| --- | --- | --- | --- |
| methylthio | CSc1cc(C(C)(C)C)ccn1 | CSc1cc(C(C)(C)C)cc[nH+]1 | 958.1 |
| vinyl | C=Cc1cc(C(C)(C)C)ccn1 | C=Cc1cc(C(C)(C)C)cc[nH+]1 | 965.9 |
| amino | CC(C)(C)c1ccnc(N)c1 | CC(C)(C)c1cc[nH+]c(N)c1 | 971.7 |
| ethyl | CCc1cc(C(C)(C)C)ccn1 | CCc1cc(C(C)(C)C)cc[nH+]1 | 975.2 |
| phenyl | CC(C)(C)c1ccnc(-c2ccccc2)c1 | CC(C)(C)c1cc[nH+]c(-c2ccccc2)c1 | 979.1 |